**Isomers of C7H12N2O2 (calculated, gas phase, 298.15 K, ±0.5 kcal/mol)**

{"isomer": "C#CC[C@@H](NN(C)C)C(=O)O", "enthalpy_above_the_lowest_of_these_kcal_per_mol": 77.7}
{"isomer": "CO[C@@]1(N(C#N)C(C)C)CO1", "enthalpy_above_the_lowest_of_these_kcal_per_mol": 69.3}
{"isomer": "COCc1cc(COC)[nH]n1", "enthalpy_above_the_lowest_of_these_kcal_per_mol": 59.6}
{"isomer": "NC(=O)C/C(=N\\O)C1CCC1", "enthalpy_above_the_lowest_of_these_kcal_per_mol": 57.3}
{"isomer": "N[C@@H](C(=O)NCC=O)C1CC1", "enthalpy_above_the_lowest_of_these_kcal_per_mol": 38.6}
{"isomer": "N[C@@H](C=O)C(=O)NCC1CC1", "enthalpy_above_the_lowest_of_these_kcal_per_mol": 37.1}
{"isomer": "N=C(CC1CC1)OCC(N)=O", "enthalpy_above_the_lowest_of_these_kcal_per_mol": 34.0}
{"isomer": "CC(=O)NCC(=O)/C=C/CN", "enthalpy_above_the_lowest_of_these_kcal_per_mol": 25.4}
{"isomer": "CC(=O)C/C=N/CNC(C)=O", "enthalpy_above_the_lowest_of_these_kcal_per_mol": 22.8}
{"isomer": "NC(=O)CC(=O)NCC1CC1", "enthalpy_above_the_lowest_of_these_kcal_per_mol": 15.5}
{"isomer": "CC[C@@](O)(C#N)CNC(C)=O", "enthalpy_above_the_lowest_of_these_kcal_per_mol": 12.7}
{"isomer": "CC(=O)N[C@@H]1CC(=O)N(C)C1", "enthalpy_above_the_lowest_of_these_kcal_per_mol": 0.0}